Computed bonds broken and formed (isolated molecules, 298.15 K, bond dissociation enthalpies in kcal/mol, ±0.5 kcal/mol)

CCc1coc(C(C)=O)n1 + hydrogen peroxide (OO) → methanol (CO) + CCc1coc(C(=O)O)n1: ΔH -62.7 kcal/mol
  broken: C-C in CCc1coc(C(C)=O)n1 89.0, O-O in hydrogen peroxide (OO) 50.1
  formed: C-O in methanol (CO) 91.8, C-O in CCc1coc(C(=O)O)n1 110.0